# Bonds broken and formed, calculated (isolated molecules, 298.15 K, bond dissociation enthalpies in kJ/mol, ±2 kJ/mol)

COC(=O)C1CC(C(C)C)OC1=O + S → CS + CC(C)C1CC(C(=O)O)C(=O)O1: ΔH -25.7 kJ/mol
  broken: C-O in COC(=O)C1CC(C(C)C)OC1=O 376.1, S-H in S 380.5
  formed: C-S in CS 311.1, O-H in CC(C)C1CC(C(=O)O)C(=O)O1 471.2